## Acidities, calculated (isolated molecules, 298.15 K, ±0.5 kcal/mol)

### C#CCC(=O)NCO

ion formed	atom	deprotonation enthalpy (kcal/mol)
C#C[CH-]C(=O)NCO	C	349.5
C#CCC(=O)[N-]CO	N	350.5
C#CCC(=O)NC[O-]	O	361.0
[C-]#CCC(=O)NCO	C	364.5

### C1NC2COCNC2N1

ion formed	atom	deprotonation enthalpy (kcal/mol)
C1NC2COC[N-]C2N1	N	373.8
C1[N-]C2COCNC2N1	N	379.7
C1[N-]C2NCOCC2N1	N	380.2

### CC(C)(C)S(C)(=O)=O

ion formed	atom	deprotonation enthalpy (kcal/mol)
[CH2-]S(=O)(=O)C(C)(C)C	C	365.9

### CCc1cc(O)on1

ion formed	atom	deprotonation enthalpy (kcal/mol)
CCc1cc([O-])on1	O	331.1